Calculated forces (±0.2 kcal/mol/Å), one bond to hydrogen stretched or pressed. Atoms in the order of the SMILES, hydrogens last

molecule                      bond     relaxed length (Å)  length (Å)  force on H, away from its neighbour (kcal/mol/Å)  energy above the relaxed shape (kcal/mol)
C=C[C@H](C#CC)OC/C=C/CC(C)=O  C11–H26  1.093               1.311       -88.6                                             11.8